**Conformers of FC(F)(F)[C@H]1CO[C@H](S)C1, calculated (gas phase, atoms numbered as in the SMILES, hydrogens last, from a machine-learned potential, ±0.4 kJ/mol)**

{"conformer": "1", "shape": "F1-C2-C5-C6 64°; O7-C8-S9-H15 58°", "relative_energy_kj_per_mol": 0.0}
{"conformer": "2", "shape": "F1-C2-C5-C6 -177°; O7-C8-S9-H15 -84°", "relative_energy_kj_per_mol": 6.6}
{"conformer": "3", "shape": "F1-C2-C5-C6 -178°; O7-C8-S9-H15 -169°", "relative_energy_kj_per_mol": 8.2}
{"conformer": "4", "shape": "F1-C2-C5-C6 64°; O7-C8-S9-H15 -68°", "relative_energy_kj_per_mol": 12.5}